**Computed geometry (gas phase, Å, at the energy minimum)**

32
C11H13F3N2O2S
H 0.653 4.077 -2.238
C -1.141 1.868 -0.702
C 0.642 -2.478 1.082
N 1.888 -2.583 0.340
C -1.198 0.883 0.409
H 1.069 0.783 2.202
H -0.135 -2.999 0.524
H 1.516 -0.693 3.042
F -2.860 -0.524 -2.029
C 1.345 -0.262 2.051
H 0.771 -3.005 2.033
F -4.865 0.200 -2.326
C 2.624 -0.371 1.229
H -0.648 -1.071 2.095
F -3.295 0.764 -3.688
O 0.019 -0.642 -0.966
C -2.115 2.123 -1.617
C -0.283 -0.313 0.159
O -3.389 1.603 -1.623
H 3.858 -1.925 0.361
H -2.211 0.491 0.524
H 3.185 -2.324 1.934
C 2.965 -1.837 0.979
H 1.729 -2.208 -0.587
S -1.622 3.329 -2.744
C -3.588 0.514 -2.417
C -0.122 3.404 -1.908
H 3.444 0.125 1.752
H -0.927 1.364 1.349
N 0.001 2.612 -0.884
C 0.193 -1.046 1.394
H 2.495 0.140 0.271

Structure: O=C(Cc1ncsc1OC(F)(F)F)[C@@H]1CCCNC1

24
C7H11NO5
O 0.067 -0.471 -0.590
H 3.896 -0.005 -3.316
N 0.327 0.927 -0.616
H 1.550 2.212 -1.482
C 2.095 0.152 -2.168
H -4.247 -0.876 3.620
H -2.041 1.050 0.342
H 1.461 -0.268 -2.951
O -1.074 -0.847 3.301
C -0.946 -0.798 0.261
O -1.269 -1.944 0.349
C -3.366 -1.513 3.620
O 2.890 1.776 -3.685
H 3.971 1.191 -2.012
O -2.637 -0.182 1.828
C -2.221 -0.831 2.942
C 1.307 1.160 -1.396
H -3.601 -2.414 3.056
H -3.081 -1.782 4.630
C -1.592 0.340 1.029
H -0.845 0.849 1.630
C 3.329 0.765 -2.789
H 3.656 2.184 -4.091
H 2.368 -0.675 -1.512

Structure: CC(=O)OCC(=O)O/N=C\CCO

29
C8H17N3O
N 1.367 -0.138 -3.303
H -1.410 -1.845 0.297
N -0.299 -0.600 -0.889
H 2.359 -0.980 -0.895
H -3.738 1.102 2.533
H -0.744 0.250 2.122
H -1.147 -0.245 -1.317
C -2.931 1.560 1.963
N -1.231 -0.048 1.297
H -3.344 2.400 1.413
H 0.011 1.312 -2.706
C -0.648 -1.079 0.432
C 0.581 -1.659 1.115
H -2.168 1.911 2.655
C 0.743 0.422 -0.907
H 1.492 0.189 1.780
C -2.407 0.545 0.977
C 1.733 -0.658 1.131
C 0.950 0.881 -2.350
H 0.783 -0.957 -3.189
H 2.315 -0.432 -3.112
H 0.445 1.310 -0.327
H 0.879 -2.543 0.551
H 2.786 0.615 -0.268
H 1.687 1.686 -2.360
C 2.006 -0.149 -0.279
H 2.623 -1.125 1.553
O -3.016 0.258 -0.042
H 0.322 -1.982 2.124

Structure: CC(=O)N[C@@H]1CCC[C@@H](CN)N1

28
C8H8N6O5S
H -0.949 1.096 -2.812
N 1.648 -2.539 1.595
N 2.191 -0.902 -4.264
N -1.208 0.771 1.268
C -3.801 2.351 3.159
C 0.768 -0.124 -2.502
C 1.093 -0.179 -3.969
O -1.703 0.749 3.517
N -1.535 1.149 0.032
H -4.231 1.484 3.651
H -4.569 2.964 2.707
H 2.473 -0.977 -5.223
O 3.389 -2.492 -0.146
C -0.329 0.584 -2.092
O -2.968 1.928 2.063
H 2.714 -1.340 -3.527
O 3.183 -0.578 1.445
O 0.398 0.394 -4.788
H 1.915 -3.511 1.586
H 1.463 -2.144 2.506
C 0.301 -0.116 0.167
N -0.128 0.015 1.426
C 1.412 -0.805 -0.386
N 1.624 -0.804 -1.665
H -3.212 2.922 3.870
C -1.981 1.141 2.428
C -0.568 0.582 -0.702
S 2.609 -1.618 0.659

Structure: COC(=O)n1nc2cc(C(N)=O)nc(S(N)(=O)=O)c2n1

49
C15H28N4O2
H -0.115 2.862 0.167
C -1.376 -1.580 0.729
C 0.947 3.093 -1.691
H 2.913 2.223 -1.778
H -0.229 -4.137 -1.160
O -0.419 -1.381 1.640
H -0.057 0.275 -0.387
N 0.648 1.541 1.967
H 1.184 -1.450 -1.615
N 0.661 0.986 -0.400
H 3.187 1.663 1.753
H 0.117 -1.838 4.151
H 2.018 3.687 0.725
H 0.091 -0.149 4.677
H -2.165 -3.186 -2.797
C 1.396 0.940 0.854
H 2.900 3.971 -1.773
H -1.305 1.104 1.396
C 0.846 -2.434 -1.940
H -0.896 2.105 -1.209
H -4.905 -2.418 -2.030
C 0.053 -3.133 -0.834
C 2.434 3.092 -1.324
H 1.272 -0.687 3.473
H -4.367 -3.036 -3.591
C -2.389 -2.307 -1.030
H -1.102 1.587 3.062
H 0.230 -2.289 -2.830
C -1.172 -2.386 -0.421
N -2.885 -2.916 -2.149
H 1.228 1.572 2.793
C -0.731 -0.474 2.725
C -0.658 0.984 2.266
C -4.100 -2.393 -2.757
H 0.569 4.119 -1.697
C 0.072 2.283 -0.741
H 0.686 -3.261 0.044
H 3.395 1.031 0.130
H 1.716 -3.024 -2.228
N -2.575 -1.051 0.815
H 3.716 3.497 0.349
C 0.248 -0.809 3.824
O -3.238 -1.530 -0.343
H -1.755 -0.679 3.043
H 0.836 2.710 -2.708
H 1.591 -0.123 1.030
C 2.743 1.647 0.753
H -3.988 -1.367 -3.114
C 2.729 3.064 0.178

Structure: CCc1c(O[C@@H](C)CN[C@@H]2CCCCCN2)noc1NC

49
C15H28N4O2
H -3.553 -1.768 6.041
H -1.280 -0.423 0.029
N 3.962 1.288 -4.920
C -2.868 0.104 3.174
H -0.079 -1.701 -0.193
H -0.686 1.387 -3.826
C -1.376 -1.669 2.293
H -0.479 -1.286 4.205
C 3.201 1.104 -3.794
C 0.922 0.172 -4.604
H 0.337 1.710 1.401
H -4.005 0.414 4.968
H 0.497 -0.779 -4.278
N -2.596 -0.898 2.150
H -0.281 -2.927 3.624
H -2.903 -3.108 3.979
H 0.188 2.136 -5.159
O 0.738 0.188 -1.568
N -0.269 -0.882 1.769
H 1.160 2.382 -0.020
C 0.399 1.681 0.315
C 0.738 0.275 -0.126
H -3.388 -1.515 2.043
H -2.106 -0.809 5.820
O 3.790 1.397 -2.625
C 5.051 2.254 -4.866
H -0.568 1.971 -0.095
C -0.284 -0.753 0.321
H -1.542 -2.575 1.689
H 1.407 -0.024 -5.563
H -4.539 -0.938 3.994
H 5.759 1.955 -4.100
C 1.833 0.623 -2.195
C -2.871 -1.378 5.283
N 2.893 1.080 -1.573
H -0.956 0.827 -5.480
C -1.002 -2.110 3.712
H 1.734 -0.004 0.227
C -3.646 -0.430 4.374
C 1.946 0.609 -3.611
H -1.817 -3.235 5.343
H -1.912 0.533 3.481
C -2.180 -2.546 4.579
C -0.202 1.191 -4.782
H 0.605 -1.299 2.068
H 3.398 1.345 -5.751
H 4.709 3.267 -4.644
H -3.439 0.915 2.718
H 5.559 2.249 -5.826

Structure: CCc1c(O[C@@H](C)CN[C@H]2CCCCCN2)noc1NC